## Bond dissociation enthalpies (calculated, isolated molecules, 298.15 K, some bonds left out, from a machine-learned potential, ±1.9 kJ/mol)

### CP(C)c1nnno1

| bond | radicals formed | bond dissociation enthalpy (kJ/mol) |
| --- | --- | --- |
| C-P | methyl radical, [CH3] + C[P]c1nnno1 | 306.4 |
| C-H | [CH2]P(C)c1nnno1 + hydrogen atom, [H] | 414.8 |

### OCc1c[nH]c(F)n1

| bond | radicals formed | bond dissociation enthalpy (kJ/mol) |
| --- | --- | --- |
| C-O | hydroxyl radical, [OH] + [CH2]c1c[nH]c(F)n1 | 345.3 |
| C-H | O[CH]c1c[nH]c(F)n1 + hydrogen atom, [H] | 346.9 |
| N-H | OCC1=C[N]C(F)=N1 + hydrogen atom, [H] | 369.8 |
| O-H | [O]Cc1c[nH]c(F)n1 + hydrogen atom, [H] | 441.9 |
| C-C | [CH2]O + Fc1n[c]c[nH]1 | 447.7 |
| C-H | OCc1[c][nH]c(F)n1 + hydrogen atom, [H] | 507.2 |
| C-F | OCc1c[nH][c]n1 + fluorine atom, [F] | 541.4 |